## Heats of reaction, calculated (gas phase, 298.15 K, machine-learned potential, ±0.6 kcal/mol)

{"reaction": "CSc1cc(CN)no1 + C ⇌ CN + CSc1cc(C)no1", "heat_of_reaction_kcal_per_mol": 3.4}
{"reaction": "CSc1cc(CN)no1 + ClCl ⇌ NCc1cc(SCCl)on1 + Cl", "heat_of_reaction_kcal_per_mol": -25.9}
{"reaction": "CSc1cc(CN)no1 + ClCl ⇌ CSc1onc(CN)c1Cl + Cl", "heat_of_reaction_kcal_per_mol": -25.7}
{"reaction": "CSc1cc(CN)no1 + OO ⇌ CS(=O)c1cc(CN)no1 + O", "heat_of_reaction_kcal_per_mol": -46.3}
{"reaction": "CSc1cc(CN)no1 + ClCl ⇌ CSc1cc(C(N)Cl)no1 + Cl", "heat_of_reaction_kcal_per_mol": -32.1}
{"reaction": "CSc1cc(CN)no1 + O[N+](=O)[O-] ⇌ CSc1onc(CN)c1[N+](=O)[O-] + O", "heat_of_reaction_kcal_per_mol": -28.8}
{"reaction": "CSc1cc(CN)on1 + O[N+](=O)[O-] ⇌ CSc1noc(CN)c1[N+](=O)[O-] + O", "heat_of_reaction_kcal_per_mol": -26.3}
{"reaction": "CSc1cc(CN)on1 + C ⇌ CN + CSc1cc(C)on1", "heat_of_reaction_kcal_per_mol": 3.2}
{"reaction": "CSc1cc(CN)on1 + ClCl ⇌ NCc1cc(SCCl)no1 + Cl", "heat_of_reaction_kcal_per_mol": -24.8}
{"reaction": "CSc1cc(CN)on1 + ClCl ⇌ CSc1cc(C(N)Cl)on1 + Cl", "heat_of_reaction_kcal_per_mol": -31.4}
{"reaction": "CSc1cc(CN)on1 + OO ⇌ CS(=O)c1cc(CN)on1 + O", "heat_of_reaction_kcal_per_mol": -46.0}
{"reaction": "CSc1cc(CN)on1 + ClCl ⇌ CSc1noc(CN)c1Cl + Cl", "heat_of_reaction_kcal_per_mol": -25.4}